Bond dissociation enthalpies (calculated, gas phase, 298.15 K, some bonds left out, from a machine-learned potential, ±2 kJ/mol):

**C=CCNC(=O)NC1CO1**

bond	radicals formed	bond dissociation enthalpy (kJ/mol)
C-C	vinyl radical, [CH]=C + [CH2]NC(=O)NC1CO1	395.8
C-N	allyl radical, [CH2]C=C + [NH]C(=O)NC1CO1	323.9
C-N	C=CC[NH] + O=[C]NC1CO1	402.1
C-N	C=CCN[C]=O + [NH]C1CO1	381.9
C-N	C=CCNC([NH])=O + [CH]1CO1	415.2
C-H	[CH]=CCNC(=O)NC1CO1 + hydrogen atom, [H]	466.5
C-H	C=[C]CNC(=O)NC1CO1 + hydrogen atom, [H]	456.1
C-H	C=C[CH]NC(=O)NC1CO1 + hydrogen atom, [H]	334.8
N-H	C=CC[N]C(=O)NC1CO1 + hydrogen atom, [H]	433.3
N-H	C=CCNC(=O)[N]C1CO1 + hydrogen atom, [H]	423.1
C-H	C=CCNC(=O)N[C]1CO1 + hydrogen atom, [H]	421.6
C-H	C=CCNC(=O)NC1[CH]O1 + hydrogen atom, [H]	429.5

**C=CCNC(=O)NCC#N**

bond	radicals formed	bond dissociation enthalpy (kJ/mol)
C-C	vinyl radical, [CH]=C + [CH2]NC(=O)NCC#N	395.7
C-N	allyl radical, [CH2]C=C + N#CCNC([NH])=O	324.5
C-N	C=CC[NH] + N#CCN[C]=O	403.5
C-N	C=CCN[C]=O + N#CC[NH]	395.4
C-N	C=CCNC([NH])=O + [CH2]C#N	337.0
C-C	[CH2]NC(=O)NCC=C + [C]#N	467.2
C-H	[CH]=CCNC(=O)NCC#N + hydrogen atom, [H]	464.8
C-H	C=[C]CNC(=O)NCC#N + hydrogen atom, [H]	457.0
C-H	C=C[CH]NC(=O)NCC#N + hydrogen atom, [H]	335.7
N-H	C=CC[N]C(=O)NCC#N + hydrogen atom, [H]	435.1
N-H	C=CCNC(=O)[N]CC#N + hydrogen atom, [H]	428.7
C-H	C=CCNC(=O)N[CH]C#N + hydrogen atom, [H]	354.4

**C=CCNC(=O)NCF**

bond	radicals formed	bond dissociation enthalpy (kJ/mol)
C-C	vinyl radical, [CH]=C + [CH2]NC(=O)NCF	396.6
C-N	allyl radical, [CH2]C=C + [NH]C(=O)NCF	324.4
C-N	C=CC[NH] + O=[C]NCF	402.4
C-N	C=CCN[C]=O + [NH]CF	393.9
C-N	C=CCNC([NH])=O + [CH2]F	405.3
C-F	[CH2]NC(=O)NCC=C + fluorine atom, [F]	465.7
C-H	[CH]=CCNC(=O)NCF + hydrogen atom, [H]	466.8
C-H	C=[C]CNC(=O)NCF + hydrogen atom, [H]	456.7
C-H	C=C[CH]NC(=O)NCF + hydrogen atom, [H]	334.5
N-H	C=CC[N]C(=O)NCF + hydrogen atom, [H]	440.0
N-H	C=CCNC(=O)[N]CF + hydrogen atom, [H]	437.6
C-H	C=CCNC(=O)N[CH]F + hydrogen atom, [H]	414.4

**C=CCNC(=O)NCc1ccccc1**

bond	radicals formed	bond dissociation enthalpy (kJ/mol)
C-C	vinyl radical, [CH]=C + [CH2]NC(=O)NCc1ccccc1	396.4
C-N	allyl radical, [CH2]C=C + [NH]C(=O)NCc1ccccc1	318.1
C-N	C=CC[NH] + O=[C]NCc1ccccc1	396.6
C-N	C=CCN[C]=O + [NH]Cc1ccccc1	396.6
C-N	C=CCNC([NH])=O + benzyl radical, [CH2]c1ccccc1	329.3
C-C	[CH2]NC(=O)NCC=C + phenyl radical, [c]1ccccc1	407.3
C-H	[CH]=CCNC(=O)NCc1ccccc1 + hydrogen atom, [H]	464.4
C-H	C=[C]CNC(=O)NCc1ccccc1 + hydrogen atom, [H]	455.3
C-H	C=C[CH]NC(=O)NCc1ccccc1 + hydrogen atom, [H]	334.4
N-H	C=CC[N]C(=O)NCc1ccccc1 + hydrogen atom, [H]	427.9
N-H	C=CCNC(=O)[N]Cc1ccccc1 + hydrogen atom, [H]	428.0
C-H	C=CCNC(=O)N[CH]c1ccccc1 + hydrogen atom, [H]	345.0
C-H	C=CCNC(=O)NCc1[c]cccc1 + hydrogen atom, [H]	469.9
C-H	C=CCNC(=O)NCc1c[c]ccc1 + hydrogen atom, [H]	470.4
C-H	C=CCNC(=O)NCc1cc[c]cc1 + hydrogen atom, [H]	471.6

**C=CCNC(=O)NS(C)(=O)=O**

bond	radicals formed	bond dissociation enthalpy (kJ/mol)
C-C	vinyl radical, [CH]=C + [CH2]NC(=O)NS(C)(=O)=O	395.4
C-N	allyl radical, [CH2]C=C + CS(=O)(=O)NC([NH])=O	343.3
C-N	C=CC[NH] + CS(=O)(=O)N[C]=O	420.3
C-N	C=CCN[C]=O + CS([NH])(=O)=O	399.7
N-S	C=CCNC([NH])=O + C[S](=O)=O	330.3
C-S	C=CCNC(=O)N[S](=O)=O + methyl radical, [CH3]	321.2
C-H	[CH]=CCNC(=O)NS(C)(=O)=O + hydrogen atom, [H]	465.3
C-H	C=[C]CNC(=O)NS(C)(=O)=O + hydrogen atom, [H]	458.6
C-H	C=C[CH]NC(=O)NS(C)(=O)=O + hydrogen atom, [H]	333.3
N-H	C=CC[N]C(=O)NS(C)(=O)=O + hydrogen atom, [H]	453.9
N-H	C=CCNC(=O)[N]S(C)(=O)=O + hydrogen atom, [H]	463.4
C-H	[CH2]S(=O)(=O)NC(=O)NCC=C + hydrogen atom, [H]	436.2

**C=CCNC(N)=O**

bond	radicals formed	bond dissociation enthalpy (kJ/mol)
C-C	vinyl radical, [CH]=C + [CH2]NC(N)=O	393.9
C-N	allyl radical, [CH2]C=C + [NH]C(N)=O	321.7
C-N	C=CC[NH] + N[C]=O	395.9
C-N	C=CCN[C]=O + amino radical, [NH2]	404.9
C-H	[CH]=CCNC(N)=O + hydrogen atom, [H]	464.1
C-H	C=[C]CNC(N)=O + hydrogen atom, [H]	456.4
C-H	C=C[CH]NC(N)=O + hydrogen atom, [H]	332.5
N-H	C=CC[N]C(N)=O + hydrogen atom, [H]	434.8
N-H	C=CCNC([NH])=O + hydrogen atom, [H]	450.4

**C=CNC(=O)NBr**

bond	radicals formed	bond dissociation enthalpy (kJ/mol)
C-N	vinyl radical, [CH]=C + [NH]C(=O)NBr	455.5
C-N	C=CN[C]=O + [NH]Br	348.8
Br-N	C=CNC([NH])=O + bromine atom, [Br]	215.7
C-H	[CH]=CNC(=O)NBr + hydrogen atom, [H]	479.9
C-H	C=[C]NC(=O)NBr + hydrogen atom, [H]	464.1
N-H	C=C[N]C(=O)NBr + hydrogen atom, [H]	386.6
N-H	C=CNC(=O)[N]Br + hydrogen atom, [H]	393.7

**C=CNC(=O)NC#N**

bond	radicals formed	bond dissociation enthalpy (kJ/mol)
C-N	vinyl radical, [CH]=C + N#CNC([NH])=O	465.7
C-N	C=C[NH] + N#CN[C]=O	368.9
C-N	C=CN[C]=O + N#C[NH]	356.9
C-N	C=CNC([NH])=O + [C]#N	486.4
C-H	[CH]=CNC(=O)NC#N + hydrogen atom, [H]	473.8
C-H	C=[C]NC(=O)NC#N + hydrogen atom, [H]	470.0
N-H	C=C[N]C(=O)NC#N + hydrogen atom, [H]	392.0
N-H	C=CNC(=O)[N]C#N + hydrogen atom, [H]	415.8